**Calculated heats of reaction (isolated molecules, 298.15 K, ±2 kJ/mol)**

| reaction | type | reaction enthalpy (kJ/mol) | ΔG (kJ/mol) | log10 K |
| --- | --- | --- | --- | --- |
| O=CC1CNC1=O + C#N ⇌ N#CC(O)C1CNC1=O | addition of hydrogen cyanide to the carbonyl group | -62 | -12 | 2.2 |